Vibrations of CC(C)OB(O)c1ccnc(O[C@H]2c3[nH]nnc3NC[C@H]2C)n1, C13H19BN6O3 (calculated, gas phase, harmonic)

Frequencies (harmonic, cm-1): 19, 25, 46, 51, 55, 74, 92, 117, 138, 167, 183, 188, 202, 219, 227, 235, 243, 267, 286, 332, 345, 366, 376, 405, 415, 433, 452, 479, 527, 542, 558, 591, 612, 626, 640, 678, 701, 720, 740, 744, 755, 775, 818, 828, 835, 866, 891, 905, 938, 950, 958, 970, 981, 1007, 1008, 1019, 1043, 1079, 1092, 1104, 1112, 1121, 1133, 1152, 1177, 1178, 1193, 1195, 1212, 1219, 1239, 1271, 1292, 1322, 1333, 1342, 1351, 1369, 1372, 1381, 1388, 1389, 1405, 1415, 1418, 1424, 1443, 1466, 1479, 1491, 1494, 1497, 1503, 1503, 1506, 1513, 1518, 1574, 1590, 1637, 1659, 2985, 3041, 3041, 3043, 3045, 3062, 3079, 3099, 3117, 3120, 3128, 3130, 3131, 3134, 3175, 3227, 3586, 3664, 3757
Zero-point energy: 895.8 kJ/mol
Entropy at 298.15 K (vibrations below 60 cm^-1 counted as 60): 632.6 J/(mol K)
Rotational constants (GHz): 0.587, 0.110, 0.101